## Calculated geometry and vibrations of CCO/C=C\[Si](C)(C)C, C7H16OSi (gas phase, Å, at the energy minimum)

Harmonic vibrations (cm^-1): 28, 32, 65, 96, 148, 156, 166, 167, 171, 203, 211, 222, 252, 274, 412, 436, 583, 643, 677, 697, 703, 712, 734, 776, 786, 822, 863, 864, 878, 929, 955, 1041, 1134, 1161, 1188, 1258, 1281, 1284, 1291, 1309, 1389, 1409, 1435, 1456, 1462, 1463, 1468, 1471, 1480, 1493, 1509, 1531, 1656, 3015, 3025, 3026, 3027, 3051, 3057, 3107, 3108, 3109, 3110, 3117, 3119, 3125, 3133, 3138, 3166
Zero-point energy: 134.8 kcal/mol
Entropy at 298.15 K (vibrations below 60 cm^-1 counted as 60): 484.3 J/(mol K)
Rotational constants (GHz): 2.382, 0.680, 0.639

25
CCO/C=C\[Si](C)(C)C
Si -0.358 1.078 -1.137
O 0.457 -0.692 1.292
H -0.795 3.460 -1.676
H 0.629 2.871 -2.534
H -0.260 -0.597 -2.961
H 0.685 -3.609 2.861
H 0.922 -1.153 3.248
H -2.567 1.506 -0.098
H 0.405 -1.244 -1.457
C 0.356 -0.359 -2.092
H -0.778 -2.750 2.362
C 0.279 -2.894 2.148
H 1.152 2.426 0.485
C 0.978 0.564 1.311
H -2.080 -0.177 0.108
C 1.019 -1.585 2.248
H 1.365 -0.139 -2.444
C -2.096 0.657 -0.594
H 2.082 -1.719 2.035
C 0.704 1.449 0.347
C -0.380 2.606 -2.213
H 1.608 0.783 2.169
H 0.376 -3.307 1.146
H -0.984 2.449 -3.108
H -2.718 0.376 -1.446